Isomers, computed (isolated molecules, 298.15 K)

C8H11N3O2S (±0.2 kcal/mol):

isomer: enthalpy above the lowest of these (kcal/mol)
- NS(=O)(=O)CN/C=C/c1ccccn1: 4.2
- NS(=O)(=O)CN/C=C\c1ccccn1: 0.0

C14H16N4O5S (±0.3 kcal/mol):

- NC(=O)c1c(S(=O)(=O)CO)nc(/C=N\c2ccccc2)n1CCO: 4.4
- NC(=O)c1c(S(=O)(=O)CO)nc(/C=N/c2ccccc2)n1CCO: 0.0

C5H10N2O4 (±0.5 kcal/mol):

- COC(=O)N(C(=O)O)N(C)C: 24.4
- CC(=O)OCOC(=O)NCN: 0.0